Calculated bond lengths and angles (isolated molecules, atoms numbered as in the SMILES, hydrogens last):

**Cc1cc2ccccc2n1[P@@](C)C[C@H](C)c1nn[nH]n1**

bond     length (Å)
C1-C2    1.489
C2:C3    1.361
C3:C4    1.432
C4:C5    1.398
C5:C6    1.384
C6:C7    1.401
C7:C8    1.388
C8:C9    1.396
C9:N10   1.398
N10-P11  1.729
P11-C12  1.830
P11-C13  1.841
C13-C14  1.532
C14-C15  1.528
C14-C16  1.492
C16:N17  1.357
N17:N18  1.307
N18:N19  1.317
N19:N20  1.325
N10:C2   1.404
N20:C16  1.327
C9:C4    1.411

angle      value (degrees)
C1-C2-C3   128.0
C1-C2-N10  122.1
C3-C2-N10  109.9
C2-C3-C4   107.7
C3-C4-C5   133.2
C3-C4-C9   106.9
C5-C4-C9   119.9
C4-C5-C6   119.0
C5-C6-C7   120.6
C6-C7-C8   121.4
C7-C8-C9   118.0
C8-C9-N10  130.8
C8-C9-C4   121.0
N10-C9-C4  108.2

**C#CN[C@@]1(C=C)CCOC1**

bond    length (Å)
C1#C2   1.207
C2-N3   1.352
N3-C4   1.478
C4-C5   1.496
C5=C6   1.331
C4-C7   1.531
C7-C8   1.535
C8-O9   1.437
O9-C10  1.418
C10-C4  1.525

angle      value (degrees)
C1-C2-N3   177.6
C2-N3-C4   116.8
N3-C4-C5   108.4
N3-C4-C7   111.8
N3-C4-C10  105.8
C5-C4-C7   117.1
C5-C4-C10  113.4
C7-C4-C10  99.6
C4-C5-C6   125.9
C4-C7-C8   102.7
C7-C8-O9   106.8
C8-O9-C10  107.6
O9-C10-C4  104.0

**ON[C@@H]1CCCC[C@H](CC[C@@H]2CN[C@H](OC(F)(F)F)C2)O1**

bond     length (Å)
O1-N2    1.422
N2-C3    1.433
C3-C4    1.519
C4-C5    1.528
C5-C6    1.531
C6-C7    1.528
C7-C8    1.521
C8-C9    1.518
C9-C10   1.523
C10-C11  1.519
C11-C12  1.530
C12-N13  1.464
N13-C14  1.431
C14-O15  1.457
O15-C16  1.333
C16-F17  1.340
C16-F18  1.322
C16-F19  1.345
C14-C20  1.525
C8-O21   1.427
O21-C3   1.430
C20-C11  1.527

angle        value (degrees)
O1-N2-C3     109.3
N2-C3-C4     108.9
N2-C3-O21    109.4
C4-C3-O21    112.5
C3-C4-C5     113.7
C4-C5-C6     114.9
C5-C6-C7     113.1
C6-C7-C8     115.5
C7-C8-C9     111.5
C7-C8-O21    112.1
C9-C8-O21    107.7
C8-C9-C10    113.6
C9-C10-C11   113.4
C10-C11-C12  113.7

**CC(=O)N/C=C\CC(N)=O**

bond    length (Å)
C1-C2   1.507
C2=O3   1.215
C2-N4   1.374
N4-C5   1.387
C5=C6   1.339
C6-C7   1.509
C7-C8   1.516
C8-N9   1.352
C8=O10  1.223

angle      value (degrees)
C1-C2-O3   122.8
C1-C2-N4   114.6
O3-C2-N4   122.6
C2-N4-C5   121.6
N4-C5-C6   124.0
C5-C6-C7   123.9
C6-C7-C8   111.6
C7-C8-N9   116.3
C7-C8-O10  121.8
N9-C8-O10  121.9

**CN(N)[C@@]1(NO)CCC[C@@H]1/C=N\c1cc2ccccc2cn1**

bond     length (Å)
C1-N2    1.460
N2-N3    1.429
N2-C4    1.465
C4-N5    1.461
N5-O6    1.424
C4-C7    1.536
C7-C8    1.538
C8-C9    1.544
C9-C10   1.537
C10-C11  1.499
C11=N12  1.276
N12-C13  1.405
C13:C14  1.375
C14:C15  1.409
C15:C16  1.418
C16:C17  1.370
C17:C18  1.416
C18:C19  1.369
C19:C20  1.416
C20:C21  1.411
C21:N22  1.315
C10-C4   1.553
N22:C13  1.360
C20:C15  1.415

angle       value (degrees)
C1-N2-N3    110.5
C1-N2-C4    113.3
N3-N2-C4    112.3
N2-C4-N5    111.1
N2-C4-C7    108.4
N2-C4-C10   108.6
N5-C4-C7    108.2
N5-C4-C10   117.5
C7-C4-C10   102.4
C4-N5-O6    111.5
C4-C7-C8    105.6
C7-C8-C9    106.1
C8-C9-C10   105.6
C9-C10-C11  109.1

**O=CC/C=C/B(O)O**

bond   length (Å)
O1=C2  1.205
C2-C3  1.509
C3-C4  1.498
C4=C5  1.339
C5-B6  1.557
B6-O7  1.368
B6-O8  1.362

angle     value (degrees)
O1-C2-C3  124.0
C2-C3-C4  111.1
C3-C4-C5  124.7
C4-C5-B6  121.9
C5-B6-O7  123.3
C5-B6-O8  119.0
O7-B6-O8  117.8